Computed effects of one substituent (isolated molecules, 298.15 K, ±0.6 kcal/mol)

Oxidation of the C(=O)-H group with hydrogen peroxide with OO

{"substituent": "hydroxymethyl", "molecule": "CC(=O)OCN(C=O)CCO", "product": "CC(=O)OCN(CCO)C(=O)O + O", "reaction_enthalpy_kcal_per_mol": -82.5}
{"substituent": "4-pyridyl", "molecule": "CC(=O)OCN(C=O)Cc1ccncc1", "product": "CC(=O)OCN(Cc1ccncc1)C(=O)O + O", "reaction_enthalpy_kcal_per_mol": -81.2}
{"substituent": "H", "molecule": "CC(=O)OCN(C)C=O", "product": "CC(=O)OCN(C)C(=O)O + O", "reaction_enthalpy_kcal_per_mol": -81.0}
{"substituent": "chloromethyl", "molecule": "CC(=O)OCN(C=O)CCCl", "product": "CC(=O)OCN(CCCl)C(=O)O + O", "reaction_enthalpy_kcal_per_mol": -81.0}
{"substituent": "cyclobutyl", "molecule": "CC(=O)OCN(C=O)CC1CCC1", "product": "CC(=O)OCN(CC1CCC1)C(=O)O + O", "reaction_enthalpy_kcal_per_mol": -80.9}
{"substituent": "mercapto", "molecule": "CC(=O)OCN(C=O)CS", "product": "CC(=O)OCN(CS)C(=O)O + O", "reaction_enthalpy_kcal_per_mol": -79.7}

Proton affinity

{"substituent": "nitro", "molecule": "COCC(=O)OC[N+](=O)[O-]", "product": "COCC(=[OH+])OC[N+](=O)[O-]", "proton_affinity_kcal_per_mol": 191.2}
{"substituent": "cyano", "molecule": "COCC(=O)OCC#N", "product": "COCC(=[OH+])OCC#N", "proton_affinity_kcal_per_mol": 193.1}
{"substituent": "chloro", "molecule": "COCC(=O)OCCl", "product": "COCC(=[OH+])OCCl", "proton_affinity_kcal_per_mol": 198.2}
{"substituent": "bromo", "molecule": "COCC(=O)OCBr", "product": "COCC(=[OH+])OCBr", "proton_affinity_kcal_per_mol": 198.4}
{"substituent": "hydroxy", "molecule": "COCC(=O)OCO", "product": "COCC(=[OH+])OCO", "proton_affinity_kcal_per_mol": 201.8}
{"substituent": "H", "molecule": "COCC(=O)OC", "product": "COCC(=[OH+])OC", "proton_affinity_kcal_per_mol": 203.6}
{"substituent": "vinyl", "molecule": "C=CCOC(=O)COC", "product": "C=CCOC(=[OH+])COC", "proton_affinity_kcal_per_mol": 206.2}
{"substituent": "methyl", "molecule": "CCOC(=O)COC", "product": "CCOC(=[OH+])COC", "proton_affinity_kcal_per_mol": 206.4}
{"substituent": "carbamoyl", "molecule": "COCC(=O)OCC(N)=O", "product": "COCC(=[OH+])OCC(N)=O", "proton_affinity_kcal_per_mol": 206.6}
{"substituent": "hydroxymethyl", "molecule": "COCC(=O)OCCO", "product": "COCC(=[OH+])OCCO", "proton_affinity_kcal_per_mol": 207.6}
{"substituent": "isopropyl", "molecule": "COCC(=O)OCC(C)C", "product": "COCC(=[OH+])OCC(C)C", "proton_affinity_kcal_per_mol": 207.7}
{"substituent": "cyclopropyl", "molecule": "COCC(=O)OCC1CC1", "product": "COCC(=[OH+])OCC1CC1", "proton_affinity_kcal_per_mol": 208.2}